**Computed geometry (isolated molecules, Å, at the energy minimum)**

C=C(C)[C@@H]1C[C@@H]1/C=C/C#N, C9H11N

Rotational constants (GHz): 2.133, 0.719, 0.626

21
C9H11N
C -0.53 -2.18 -0.95
C -1.05 -1.08 -0.40
C -1.79 -1.11 0.91
C -0.93 0.26 -1.02
C 0.19 0.63 -1.93
C 0.15 1.23 -0.54
C 1.12 0.79 0.45
C 1.67 1.60 1.37
C 2.62 1.12 2.33
N 3.39 0.75 3.11
H -0.01 -2.14 -1.90
H -0.63 -3.14 -0.47
H -1.88 -2.12 1.29
H -1.28 -0.49 1.65
H -2.79 -0.69 0.79
H -1.88 0.75 -1.21
H -0.01 1.29 -2.76
H 0.96 -0.11 -2.11
H -0.15 2.27 -0.47
H 1.41 -0.26 0.43
H 1.41 2.65 1.43

C=C(C)[C@@H]1C[C@@H]1/C=C/C1CCC1, C12H18

Rotational constants (GHz): 1.847, 0.390, 0.356

30
C12H18
C -3.63 -0.20 0.78
C -2.73 -1.14 0.49
C -2.59 -1.73 -0.88
C -1.77 -1.67 1.50
C -1.32 -0.88 2.68
C -0.35 -1.14 1.56
C 0.06 -0.03 0.68
C 1.27 0.09 0.14
C 1.70 1.20 -0.75
C 3.01 1.96 -0.43
C 3.29 2.05 -1.94
C 2.33 0.86 -2.13
H -4.31 0.17 0.02
H -3.72 0.21 1.77
H -1.59 -1.51 -1.28
H -2.69 -2.81 -0.84
H -3.34 -1.33 -1.56
H -1.84 -2.75 1.64
H -1.69 0.13 2.78
H -1.16 -1.40 3.62
H 0.42 -1.88 1.74
H -0.69 0.73 0.47
H 2.02 -0.67 0.34
H 0.88 1.91 -0.89
H 3.72 1.30 0.07
H 2.93 2.89 0.15
H 2.87 2.96 -2.37
H 4.32 1.94 -2.28
H 2.87 -0.09 -2.07
H 1.68 0.84 -3.00

C=C(C)[C@@H]1C[C@@H]1/C=C\C1CCC1, C12H18

Rotational constants (GHz): 2.039, 0.407, 0.375

30
C12H18
C -1.55 1.21 3.43
C -0.37 0.98 2.85
C 0.51 -0.17 3.25
C 0.17 1.83 1.75
C -0.70 2.61 0.83
C 0.03 1.39 0.30
C -0.75 0.18 -0.02
C -0.49 -0.70 -1.00
C 0.62 -0.66 -1.98
C 0.14 -0.85 -3.45
C 0.45 -2.36 -3.32
C 1.35 -2.03 -2.12
H -2.17 2.05 3.13
H -1.92 0.57 4.22
H 0.07 -0.75 4.06
H 1.48 0.19 3.58
H 0.68 -0.83 2.39
H 1.14 2.26 1.98
H -1.77 2.50 0.95
H -0.37 3.58 0.50
H 0.89 1.59 -0.32
H -1.61 0.01 0.61
H -1.18 -1.54 -1.10
H 1.27 0.20 -1.81
H -0.89 -0.55 -3.67
H 0.81 -0.36 -4.15
H -0.43 -2.93 -3.03
H 0.91 -2.85 -4.18
H 1.31 -2.69 -1.25
H 2.39 -1.89 -2.42

C=C(C)[C@@H]1C[C@H]1/C=C/C1CCC1, C12H18

Rotational constants (GHz): 2.288, 0.335, 0.310

30
C12H18
C 3.56 0.37 -2.73
C 2.93 0.74 -1.61
C 2.72 2.18 -1.25
C 2.37 -0.24 -0.64
C 2.02 -1.64 -1.01
C 0.91 -0.64 -0.76
C 0.09 -0.75 0.45
C -1.20 -0.40 0.53
C -2.02 -0.51 1.76
C -2.82 0.79 2.09
C -4.04 0.19 1.37
C -3.39 -1.21 1.53
H 3.93 1.11 -3.43
H 3.72 -0.67 -2.98
H 1.66 2.39 -1.15
H 3.18 2.40 -0.28
H 3.15 2.84 -1.99
H 2.70 -0.08 0.38
H 2.16 -2.41 -0.27
H 2.18 -1.96 -2.03
H 0.41 -0.27 -1.65
H 0.58 -1.14 1.34
H -1.69 -0.01 -0.36
H -1.42 -0.91 2.58
H -2.41 1.72 1.71
H -2.99 0.88 3.16
H -5.02 0.34 1.81
H -4.08 0.49 0.32
H -3.45 -1.90 0.69
H -3.74 -1.71 2.43

C=C(C)[C@@H]1C[C@@H]1/C=C/CC(C)=O, C11H16O

Rotational constants (GHz): 1.525, 0.463, 0.397

28
C11H16O
C 2.41 0.74 -1.74
C 1.17 0.32 -1.95
C 0.82 -1.14 -2.11
C 0.00 1.24 -2.03
C -0.01 2.59 -1.41
C -0.86 1.49 -0.80
C -0.47 0.92 0.49
C -1.34 0.46 1.40
C -0.93 -0.15 2.71
C -1.24 -1.64 2.69
C -0.20 -2.52 2.05
O -2.28 -2.07 3.13
H 2.65 1.79 -1.64
H 3.23 0.04 -1.68
H 0.10 -1.44 -1.34
H 1.71 -1.77 -2.03
H 0.35 -1.32 -3.07
H -0.57 1.13 -2.95
H -0.51 3.39 -1.93
H 0.86 2.89 -0.84
H -1.93 1.55 -0.98
H 0.59 0.88 0.70
H -2.40 0.49 1.20
H 0.14 0.01 2.87
H -1.49 0.29 3.54
H 0.14 -2.09 1.11
H 0.67 -2.58 2.71
H -0.60 -3.52 1.90

C=C(C)[C@@H]1C[C@@H]1/C=C\CC(C)=O, C11H16O

Rotational constants (GHz): 1.452, 0.566, 0.510

28
C11H16O
C 1.07 0.33 -3.21
C 0.20 0.61 -2.24
C -1.17 -0.02 -2.19
C 0.49 1.54 -1.13
C 1.88 1.82 -0.65
C 0.95 1.00 0.22
C 1.20 -0.44 0.37
C 0.85 -1.18 1.42
C 0.13 -0.64 2.63
C -1.33 -0.35 2.30
C -2.21 -1.55 2.05
O -1.74 0.78 2.22
H 0.82 -0.36 -4.01
H 2.04 0.80 -3.24
H -1.94 0.75 -2.18
H -1.34 -0.68 -3.03
H -1.28 -0.59 -1.26
H -0.22 2.36 -1.04
H 2.12 2.82 -0.33
H 2.69 1.28 -1.13
H 0.52 1.50 1.08
H 1.70 -0.93 -0.46
H 1.07 -2.24 1.41
H 0.57 0.29 2.99
H 0.17 -1.37 3.44
H -2.33 -2.11 2.97
H -3.18 -1.22 1.69
H -1.74 -2.21 1.32